# Bonds broken and formed (calculated, gas phase, 298.15 K, bond dissociation enthalpies in kJ/mol, from a machine-learned potential, ±3 kJ/mol)

CC(=O)OCC=Cc1cccc(S)c1 + CCl → CCC=Cc1cccc(S)c1 + CC(=O)OCl
Broken: C-O in CC(=O)OCC=Cc1cccc(S)c1 290.2, C-Cl in CCl 349.7
Formed: C-C in CCC=Cc1cccc(S)c1 295.5, O-Cl in CC(=O)OCl 196.7
ΔH = 639.9 - 492.2 = 147.7 kJ/mol

CC(=O)OCC=Cc1cccc([N+](=O)[O-])c1 + [H][H] → O=[NH+][O-] + CC(=O)OCC=Cc1ccccc1
Broken: N-C in CC(=O)OCC=Cc1cccc([N+](=O)[O-])c1 307.2, H-H in [H][H] 435.4
Formed: N-H in O=[NH+][O-] 294.5, C-H in CC(=O)OCC=Cc1ccccc1 471.2
ΔH = 742.6 - 765.7 = -23.1 kJ/mol

CC(=O)Oc1cccc(C=CCO)c1 + ClCl → CC(=O)OCl + OCC=Cc1cccc(Cl)c1
Broken: O-C in CC(=O)Oc1cccc(C=CCO)c1 418.0, Cl-Cl in ClCl 242.0
Formed: O-Cl in CC(=O)OCl 196.7, C-Cl in OCC=Cc1cccc(Cl)c1 405.0
ΔH = 660.0 - 601.7 = 58.3 kJ/mol